**Calculated isomers (isolated molecules, 298.15 K)**

C13H10N2OS (±0.7 kcal/mol):

| isomer | ΔH relative to the lowest isomer listed (kcal/mol) |
| --- | --- |
| c1ccc2cc(OCc3ncsn3)ccc2c1 | 0.0 |
| ONc1ncc2ccc3ccccc3c2c1S | 20.0 |

C13H21N3O3S (±0.3 kcal/mol):

| isomer | ΔH relative to the lowest isomer listed (kcal/mol) |
| --- | --- |
| O=S(=O)(Nc1cnc[nH]1)[C@]12CCC[C@H]1C[C@H](CCO)C2 | 0.0 |
| O=S(=O)(Nc1cnc[nH]1)[C@]12CCC[C@H]1C[C@@H](CCO)C2 | 0.7 |
| O=S(=O)(Nc1cnc[nH]1)[C@]12CCC[C@@H]1C[C@H](CCO)C2 | 14.1 |
| O=S(=O)(Nc1cnc[nH]1)[C@]12CCC[C@@H]1C[C@@H](CCO)C2 | 14.6 |

C7H11NO4 (±0.5 kcal/mol):

| isomer | ΔH relative to the lowest isomer listed (kcal/mol) |
| --- | --- |
| CC(=O)C[C@H](NC(C)=O)C(=O)O | 0.0 |
| C=C[C@H](N)C(=O)OCOC(C)=O | 34.3 |
| N[C@H](C(=O)O)C(=O)OCC1CC1 | 34.4 |
| C=C[C@H](N)C(=O)OCC(=O)OC | 40.0 |
| C=CCOC(=O)[C@H](N)C(=O)OC | 40.6 |
| COC(=O)[C@H](NC1CC1)C(=O)O | 42.9 |

C4H3BF3NO3 (±0.5 kcal/mol):

| isomer | ΔH relative to the lowest isomer listed (kcal/mol) |
| --- | --- |
| OB(O)c1conc1C(F)(F)F | 0.0 |
| OB(OC(F)(F)F)c1cnoc1 | 1.0 |

C8H15NO (±0.2 kcal/mol):

| isomer | ΔH relative to the lowest isomer listed (kcal/mol) |
| --- | --- |
| CC(C)C/C=C/CC(N)=O | 0.0 |
| CC(C)C/C=C\CC(N)=O | 0.8 |

C8H13N3OS (±0.2 kcal/mol):

| isomer | ΔH relative to the lowest isomer listed (kcal/mol) |
| --- | --- |
| CS[C@H]1CCC[C@@H](C(=O)N=[N+]=[N-])C1 | 0.0 |
| CS[C@H]1CCC[C@H](C(=O)N=[N+]=[N-])C1 | 0.2 |